## Dissociation curves (computed, isolated molecules, molecules kept rigid in the shapes that they have in contact, zero with the same shapes far apart, from a machine-learned potential, ±0.4 kJ/mol)

### F[C@@H]1CO1 and acetic acid, CC(=O)O, F···H

distance (Å): energy (kJ/mol)
1.51: -5
1.71: -23
1.91: -26
2.11: -25
2.31: -21
2.61: -16
2.91: -12
3.41: -7
3.91: -4
4.91: -2
5.91: -1
7.91: 0

### COCCSC and trimethylamine, CN(C)C, S···C

3.47: -10
3.67: -18
3.87: -20
4.07: -19
4.27: -16
4.57: -13
4.87: -9
5.37: -6
5.87: -3
6.87: -1
7.87: 0
9.87: 0

### hydrogen cyanide, C#N and phenol, Oc1ccccc1, N···H

1.64: -10
1.84: -21
2.04: -24
2.24: -23
2.44: -20
2.74: -16
3.04: -12
3.54: -8
4.04: -5
5.04: -3
6.04: -2
8.04: -1

### CC(=O)/N=C/O and uracil, O=c1cc[nH]c(=O)[nH]1, H···O

1.29: -17
1.49: -70
1.69: -81
1.89: -75
2.09: -64
2.39: -46
2.69: -33
3.19: -18
3.69: -10
4.69: -4
5.69: -2
7.69: -1

### NCCO[SiH2]N and fluorobenzene, Fc1ccccc1, Si···C

3.46: -14
3.66: -23
3.86: -25
4.06: -24
4.26: -22
4.56: -17
4.86: -14
5.36: -9
5.86: -6
6.86: -3
7.86: -1
9.86: 0

### N#C/C=C/CF and fluoromethane, CF, N···C

3.06: -12
3.26: -17
3.46: -19
3.66: -18
3.86: -16
4.16: -13
4.46: -11
4.96: -7
5.46: -5
6.46: -3
7.46: -2
9.46: -1